# Tautomeric equilibria (computed, gas phase, 298.15 K, ±0.02 eV)

tautomer A: tautomer B, ΔH (A to B) (eV), ΔG (A to B) (eV)
C=CC1CCN(C(=C)O)CC1: C=CC1CCN(C(C)=O)CC1, -1.041, -1.056